Computed geometry (gas phase, Å, at the energy minimum):

27
C11H13NO2
H 1.85 0.20 3.43
C 0.03 -1.98 -3.65
H -0.47 -0.26 -4.84
C 1.30 0.70 1.48
H -3.11 -0.13 2.37
C -0.36 -0.65 -3.84
C 0.17 -2.47 -2.36
C -2.66 0.85 2.37
C -0.07 -1.65 -1.25
O 0.37 -0.33 1.40
H -1.46 -0.88 0.85
C -1.56 1.10 1.66
C -0.87 0.05 0.86
C -0.47 -0.34 -1.46
H 3.21 2.14 3.58
H 1.44 1.29 0.58
H 0.48 -3.49 -2.20
C -0.61 0.17 -2.75
C 2.04 0.83 2.58
H -0.92 1.20 -2.87
H -3.15 1.62 2.95
H -1.11 2.09 1.65
H 0.22 -2.62 -4.50
H 0.09 -2.03 -0.25
H 3.23 2.35 1.95
O -0.75 0.55 -0.45
N 3.16 1.67 2.69
SMILES: C=C[C@H](O/C=C/N)Oc1ccccc1

16
C5H10S
H 1.37 0.31 1.45
S 1.50 2.22 -0.02
H 0.27 -0.06 -1.37
H 1.36 -2.14 -0.49
C 0.24 -0.29 -0.30
H 0.25 2.52 0.36
C -1.07 0.18 0.26
H 2.35 0.04 0.02
C 1.40 0.45 0.37
H -1.87 1.04 -1.49
H 0.38 -2.03 0.98
C -2.01 0.81 -0.44
H -1.23 -0.03 1.31
C 0.41 -1.79 -0.09
H -0.40 -2.34 -0.58
H -2.94 1.12 0.02
SMILES: C=C[C@H](C)CS

22
C9H10O3
H 0.88 -2.94 2.96
O 0.76 2.01 -3.02
H -2.75 -0.77 2.30
H 1.66 2.93 -1.43
H -0.02 1.92 -0.01
C 1.39 1.93 -1.74
C -1.72 -0.97 2.05
O -0.76 1.05 -1.69
C -0.21 1.01 -2.99
C 0.20 -0.53 0.68
O 0.89 0.11 -0.32
C 0.92 -1.49 1.38
H -1.48 -2.48 3.57
H 2.27 1.29 -1.77
C -1.01 -1.93 2.76
H -1.71 0.45 0.44
C 0.33 1.29 -0.83
H 0.23 0.02 -3.17
C -1.13 -0.27 1.01
C 0.31 -2.19 2.42
H 1.95 -1.68 1.11
H -0.99 1.24 -3.71
SMILES: c1ccc(O[C@H]2COCO2)cc1

23
C10H9F3O
H -1.48 -2.63 -0.39
H 2.19 1.89 0.82
H 0.79 2.71 0.13
H 2.99 1.20 -1.33
C -2.38 -1.58 2.52
F -2.46 -0.30 2.88
H 2.28 2.74 -1.80
C -0.67 -1.21 0.98
H 0.25 0.29 2.20
C 1.04 0.97 -2.22
C 2.06 1.76 -1.38
C -0.90 -1.73 -0.28
F -2.66 -2.33 3.57
H 1.51 0.41 -3.03
O -1.15 -1.92 2.10
H -0.54 -1.46 -2.38
C 0.08 -0.07 1.20
C 0.38 0.08 -1.20
C -0.37 -1.07 -1.39
F -3.32 -1.78 1.59
C 1.44 1.83 0.03
H 0.30 1.63 -2.67
C 0.61 0.58 0.09
SMILES: FC(F)(F)Oc1ccc2c(c1)CCC2

27
C9H13O4P
H 1.39 -1.58 2.46
H -0.39 3.97 -3.15
C -0.28 -2.27 0.42
O -1.01 3.63 0.05
O -1.59 2.05 -1.89
C 1.75 1.49 1.06
H -1.97 3.61 0.16
C 1.92 0.44 1.96
H -2.15 -1.63 1.33
H -0.02 -2.92 1.26
C 0.20 -2.95 -0.86
H -0.36 -0.01 -1.13
O -0.17 4.15 -2.23
H 2.25 2.44 1.19
H -0.05 -2.33 -1.73
H 2.55 0.57 2.82
C 0.43 -0.96 0.65
O 0.82 2.34 -0.95
H 1.28 -3.10 -0.85
C 0.28 0.09 -0.26
C 1.26 -0.77 1.75
H -2.29 -3.05 0.29
C 0.93 1.29 -0.04
H -0.29 -3.91 -0.99
H -2.10 -1.45 -0.42
P -0.60 2.94 -1.31
C -1.79 -2.09 0.41
SMILES: CC(C)c1cccc(OP(=O)(O)O)c1